## Conformers, computed (isolated molecules, atoms numbered as in the SMILES, hydrogens last, from a machine-learned potential, ±0.004 eV)

### CN(C)c1ccc2ccc(C3CC3)nc2c1

conformer,shape,energy above the lowest (eV)
1,C1-N2-C4-C5 -173°; C9-C10-C11-C12 -148°,0.000
2,C1-N2-C4-C5 -168°; C9-C10-C11-C12 -146°,0.000
3,C1-N2-C4-C5 -169°; C9-C10-C11-C12 35°,0.066

### COC(=O)[C@H](OC(F)(F)F)[P@](C)N[C@]1(O)C[C@]1(OC)B(O)O

conformer,shape,energy above the lowest (eV)
1,C1-O2-C3-O4 1°; O2-C3-C5-O6 11°; C3-C5-O6-C7 94°; C5-O6-C7-F8 -54°; C3-C5-P11-C12 45°; hydrogen bond N13-H···O4 2.28 Å; hydrogen bond O15-H···O18 2.07 Å,0.000
2,C1-O2-C3-O4 1°; O2-C3-C5-O6 -146°; C3-C5-O6-C7 86°; C5-O6-C7-F8 -175°; C3-C5-P11-C12 67°; hydrogen bond O15-H···O18 1.99 Å,0.004
3,C1-O2-C3-O4 -1°; O2-C3-C5-O6 -171°; C3-C5-O6-C7 96°; C5-O6-C7-F8 -52°; C3-C5-P11-C12 33°,0.386
4,C1-O2-C3-O4 -177°; O2-C3-C5-O6 21°; C3-C5-O6-C7 92°; C5-O6-C7-F8 65°; C3-C5-P11-C12 42°; hydrogen bond N13-H···O4 2.27 Å; hydrogen bond O15-H···O18 2.07 Å,0.434

### C[C@H]([C@H]1COCC[C@]2(C)O[C@@H](C(=O)O)C[C@H]12)[C@H](C#N)SCC(N)=O

conformer,shape,energy above the lowest (eV)
1,C1-C2-C3-C4 158°; O10-C11-C12-O13 177°; C11-C12-O14-H40 2°; C1-C2-C17-C18 37°; C2-C17-S20-C21 165°; hydrogen bond O14-H···O10 1.90 Å,0.000
2,C1-C2-C3-C4 -43°; O10-C11-C12-O13 -159°; C11-C12-O14-H40 179°; C1-C2-C17-C18 59°; C2-C17-S20-C21 -149°,0.057
3,C1-C2-C3-C4 17°; O10-C11-C12-O13 -173°; C11-C12-O14-H40 0°; C1-C2-C17-C18 -64°; C2-C17-S20-C21 75°; hydrogen bond O14-H···O10 1.87 Å,0.082
4,C1-C2-C3-C4 -67°; O10-C11-C12-O13 -173°; C11-C12-O14-H40 -4°; C1-C2-C17-C18 46°; C2-C17-S20-C21 178°; hydrogen bond O14-H···O10 1.92 Å,0.088
5,C1-C2-C3-C4 -46°; O10-C11-C12-O13 -179°; C11-C12-O14-H40 -178°; C1-C2-C17-C18 52°; C2-C17-S20-C21 -174°,0.104

### C[C@H]([C@H]1COCC[C@@]2(C)O[C@H](C(=O)O)C[C@H]12)[C@H](C#N)SCC(N)=O

conformer,shape,energy above the lowest (eV)
1,C1-C2-C3-C4 -65°; O10-C11-C12-O13 -179°; C11-C12-O14-H40 1°; C1-C2-C17-C18 -66°; C2-C17-S20-C21 -179°; hydrogen bond O14-H···O10 1.92 Å,0.000
2,C1-C2-C3-C4 -38°; O10-C11-C12-O13 -171°; C11-C12-O14-H40 -2°; C1-C2-C17-C18 58°; C2-C17-S20-C21 -63°; hydrogen bond O14-H···O10 1.92 Å,0.033
3,C1-C2-C3-C4 -52°; O10-C11-C12-O13 -21°; C11-C12-O14-H40 177°; C1-C2-C17-C18 -46°; C2-C17-S20-C21 -153°,0.062
4,C1-C2-C3-C4 -36°; O10-C11-C12-O13 -20°; C11-C12-O14-H40 176°; C1-C2-C17-C18 -167°; C2-C17-S20-C21 -171°,0.065
5,C1-C2-C3-C4 -64°; O10-C11-C12-O13 177°; C11-C12-O14-H40 3°; C1-C2-C17-C18 -66°; C2-C17-S20-C21 174°; hydrogen bond O14-H···O10 1.91 Å,0.085

### C[C@H]([C@H]1COCC[C@@]2(C)O[C@@H](C(=O)O)C[C@H]12)[C@@H](C#N)SCC(N)=O

conformer,shape,energy above the lowest (eV)
1,C1-C2-C3-C4 158°; O10-C11-C12-O13 -166°; C11-C12-O14-H40 171°; C1-C2-C17-C18 -81°; C2-C17-S20-C21 148°; hydrogen bond O14-H···O24 1.82 Å,0.000
2,C1-C2-C3-C4 -59°; O10-C11-C12-O13 173°; C11-C12-O14-H40 2°; C1-C2-C17-C18 51°; C2-C17-S20-C21 166°; hydrogen bond O14-H···O10 1.90 Å,0.039
3,C1-C2-C3-C4 -65°; O10-C11-C12-O13 27°; C11-C12-O14-H40 -177°; C1-C2-C17-C18 172°; C2-C17-S20-C21 -86°,0.078
4,C1-C2-C3-C4 -62°; O10-C11-C12-O13 27°; C11-C12-O14-H40 -177°; C1-C2-C17-C18 167°; C2-C17-S20-C21 126°,0.084
5,C1-C2-C3-C4 63°; O10-C11-C12-O13 28°; C11-C12-O14-H40 -159°; C1-C2-C17-C18 -63°; C2-C17-S20-C21 179°,0.093